# Acidities, calculated (isolated molecules, 298.15 K, machine-learned potential, ±0.02 eV)

## CC(=O)C=CCc1ccccc1

ion formed	atom	deprotonation enthalpy (eV)
[CH2-]C(=O)C=CCc1ccccc1	C	15.643

## CS(=O)(=O)c1ccc2cc(Cl)oc2c1

ion formed	atom	deprotonation enthalpy (eV)
[CH2-]S(=O)(=O)c1ccc2cc(Cl)oc2c1	C	15.624